Bond lengths and angles of COCc1ccc2c(n1)NCCC[C@H]2NC/C(=N/O)NN (computed, isolated molecules, atoms numbered as in the SMILES, hydrogens last)

bond,length (Å)
C1-O2,1.409
O2-C3,1.405
C3-C4,1.501
C4:C5,1.385
C5:C6,1.391
C6:C7,1.388
C7:C8,1.410
C8:N9,1.333
C8-N10,1.395
N10-C11,1.467
C11-C12,1.518
C12-C13,1.524
C13-C14,1.530
C14-N15,1.459
N15-C16,1.453
C16-C17,1.510
C17=N18,1.285
N18-O19,1.424
C17-N20,1.372
N20-N21,1.417
N9:C4,1.336
C14-C7,1.511

angle,value (degrees)
C1-O2-C3,111.2
O2-C3-C4,110.3
C3-C4-C5,122.6
C3-C4-N9,114.5
C5-C4-N9,122.8
C4-C5-C6,117.3
C5-C6-C7,121.3
C6-C7-C8,116.4
C6-C7-C14,119.7
C8-C7-C14,123.7
C7-C8-N9,122.8
C7-C8-N10,122.0
N9-C8-N10,115.2
C8-N9-C4,119.2